Dissociation curves, calculated (isolated molecules, molecules kept rigid in the shapes that they have in contact, zero with the same shapes far apart, ±0.004 eV):

**CC[C@@H](Br)C=O and acetaldehyde, CC=O, O···C**

distance (Å): energy (eV)
2.57: -0.157
2.77: -0.232
2.97: -0.250
3.17: -0.240
3.37: -0.217
3.67: -0.177
3.97: -0.140
4.47: -0.094
4.97: -0.064
5.97: -0.032
6.97: -0.018
8.97: -0.008

**dimethyl sulfide, CSC and toluene, Cc1ccccc1, S···C**

3.47: -0.085
3.67: -0.165
3.87: -0.184
4.07: -0.174
4.27: -0.153
4.57: -0.118
4.87: -0.088
5.37: -0.053
5.87: -0.033
6.87: -0.014
7.87: -0.007
9.87: -0.002

**OC[C@@H](S)CS and methylamine, CN, S···N**

3.16: -0.194
3.36: -0.286
3.56: -0.308
3.76: -0.294
3.96: -0.265
4.26: -0.213
4.56: -0.166
5.06: -0.105
5.56: -0.066
6.56: -0.028
7.56: -0.012
9.56: -0.003

**CCC(=O)S and ethanol, CCO, S···O**

2.89: -0.200
3.09: -0.338
3.29: -0.371
3.49: -0.351
3.69: -0.310
3.99: -0.240
4.29: -0.178
4.79: -0.107
5.29: -0.065
6.29: -0.027
7.29: -0.013
9.29: -0.004

**CC(=C=O)CO and dimethyl ether, COC, H···O**

1.46: -0.100
1.66: -0.298
1.86: -0.341
2.06: -0.319
2.26: -0.277
2.56: -0.211
2.86: -0.156
3.36: -0.095
3.86: -0.059
4.86: -0.024
5.86: -0.010
7.86: -0.003

**O=C(O)CCBr and hydrogen cyanide, C#N, Br···C**

3.47: -0.207
3.67: -0.241
3.87: -0.250
4.07: -0.243
4.27: -0.226
4.57: -0.193
4.87: -0.159
5.37: -0.111
5.87: -0.077
6.87: -0.039
7.87: -0.021
9.87: -0.008